Relaxed molecules, calculated positions (nm). Atoms in the order of the SMILES, hydrogens last

Cc1ccc(/C=C/N(C)CS(C)(=O)=O)cc1:

atom x y z
C1 -0.3131 0.0328 0.4496
C2 -0.2327 -0.0035 0.3282
C3 -0.0953 0.0219 0.3233
C4 -0.0197 -0.0118 0.2121
C5 -0.0789 -0.0708 0.0997
C6 -0.0043 -0.1043 -0.0218
C7 0.1138 -0.0488 -0.0548
N8 0.1919 -0.0819 -0.1639
C9 0.1451 -0.1851 -0.2541
C10 0.2816 0.0167 -0.2140
S11 0.2102 0.1364 -0.3293
C12 0.0872 0.2211 -0.2349
O13 0.1430 0.0627 -0.4326
O14 0.3142 0.2294 -0.3627
C15 -0.2159 -0.0976 0.1054
C16 -0.2912 -0.0644 0.2176
H17 -0.3073 0.1398 0.4699
H18 -0.2762 -0.0192 0.5380
H19 -0.4178 0.0067 0.4365
H20 -0.0467 0.0671 0.4087
H21 0.0870 0.0059 0.2139
H22 -0.0505 -0.1758 -0.0886
H23 0.1573 0.0281 0.0080
H24 0.1270 -0.2761 -0.1970
H25 0.2218 -0.2042 -0.3288
H26 0.0535 -0.1565 -0.3063
H27 0.3618 -0.0283 -0.2727
H28 0.3253 0.0746 -0.1327
H29 0.0128 0.1500 -0.1999
H30 0.1347 0.2730 -0.1520
H31 0.0427 0.2927 -0.3037
H32 -0.2642 -0.1442 0.0206
H33 -0.3972 -0.0861 0.2186

Double bonds: C6=C7, S11=O13, S11=O14
Aromatic bonds: C2:C3, C2:C16, C3:C4, C4:C5, C5:C15, C15:C16

CC(=O)C/C=C(/O)Cc1ccncc1:

atom x y z
C1 0.2204 0.1248 0.0802
C2 0.2161 0.0766 -0.0624
O3 0.2732 -0.0245 -0.0972
C4 0.1351 0.1583 -0.1617
C5 -0.0018 0.1971 -0.1124
C6 -0.1037 0.1117 -0.0984
O7 -0.2272 0.1500 -0.0540
C8 -0.1002 -0.0354 -0.1266
C9 -0.0979 -0.1175 0.0004
C10 0.0148 -0.1903 0.0369
C11 0.0130 -0.2627 0.1557
N12 -0.0914 -0.2676 0.2385
C13 -0.1996 -0.1982 0.2020
C14 -0.2080 -0.1228 0.0858
H15 0.2228 0.2336 0.0854
H16 0.1297 0.0913 0.1307
H17 0.3066 0.0820 0.1305
H18 0.1311 0.1014 -0.2545
H19 0.1922 0.2491 -0.1819
H20 -0.0185 0.3010 -0.0859
H21 -0.2251 0.2436 -0.0323
H22 -0.1892 -0.0605 -0.1845
H23 -0.0127 -0.0593 -0.1866
H24 0.1034 -0.1905 -0.0250
H25 0.1002 -0.3195 0.1855
H26 -0.2842 -0.2033 0.2694
H27 -0.2985 -0.0684 0.0625

Double bonds: C2=O3, C5=C6
Aromatic bonds: C9:C10, C9:C14, C10:C11, C11:N12, N12:C13, C13:C14

C(/C=C/[C@H]1CO1)=N/[C@H]1CO1:

atom x y z
C1 -0.0696 -0.1428 -0.0014
C2 -0.0280 -0.0053 -0.0288
C3 0.0277 0.0246 -0.1468
C4 0.0733 0.1596 -0.1825
C5 0.1886 0.1786 -0.2712
O6 0.0562 0.1969 -0.3200
N7 -0.1242 -0.1933 0.1024
C8 -0.1521 -0.1180 0.2188
C9 -0.0590 -0.1174 0.3311
O10 -0.0798 0.0011 0.2524
H11 -0.0529 -0.2123 -0.0836
H12 -0.0428 0.0705 0.0466
H13 0.0419 -0.0522 -0.2222
H14 0.0500 0.2384 -0.1118
H15 0.2474 0.2691 -0.2623
H16 0.2401 0.0915 -0.3099
H17 -0.2582 -0.1125 0.2396
H18 0.0375 -0.1642 0.3171
H19 -0.0962 -0.1122 0.4325

Double bonds: C1=N7, C2=C3